**Bond dissociation enthalpies (computed, isolated molecules, 298.15 K, some bonds left out, ±0.4 kcal/mol)**

CB(C)CC(N)=O

bond: radicals formed; bond dissociation enthalpy (kcal/mol)
N-H: CB(C)CC([NH])=O + [H] (hydrogen atom); 111.0
C-B: [CH3] (methyl radical) + C[B]CC(N)=O; 103.9
C-B: C[B]C + [CH2]C(N)=O; 100.5
C-N: CB(C)C[C]=O + [NH2] (amino radical); 97.9
C-H: [CH2]B(C)CC(N)=O + [H] (hydrogen atom); 95.9
C-H: CB(C)[CH]C(N)=O + [H] (hydrogen atom); 94.2
C-C: [CH2]B(C)C + N[C]=O; 82.4

CB(C)CCCO

C-B: C[B]C + [CH2]CCO; 105.4
C-H: CB(C)CC[CH]O + [H] (hydrogen atom); 99.4
C-H: [CH2]B(C)CCCO + [H] (hydrogen atom); 98.8
C-O: [CH2]CCB(C)C + [OH] (hydroxyl radical); 98.5
C-H: CB(C)[CH]CCO + [H] (hydrogen atom); 96.0
C-C: [CH2]CB(C)C + [CH2]O; 86.8
C-C: [CH2]B(C)C + [CH2]CO; 86.2

CB(C)CCO

O-H: CB(C)CC[O] + [H] (hydrogen atom); 105.1
C-B: [CH3] (methyl radical) + C[B]CCO; 103.0
C-B: C[B]C + [CH2]CO; 101.5
C-H: [CH2]B(C)CCO + [H] (hydrogen atom); 96.0
C-H: CB(C)[CH]CO + [H] (hydrogen atom); 92.3
C-H: CB(C)C[CH]O + [H] (hydrogen atom); 91.7
C-O: [CH2]CB(C)C + [OH] (hydroxyl radical); 90.6
C-C: [CH2]B(C)C + [CH2]O; 79.3

CB(C)CF

C-B: [CH3] (methyl radical) + C[B]CF; 104.3
C-F: [CH2]B(C)C + [F] (fluorine atom); 104.0
C-B: C[B]C + [CH2]F; 102.0
C-H: [CH2]B(C)CF + [H] (hydrogen atom); 96.1
C-H: CB(C)[CH]F + [H] (hydrogen atom); 87.9